Conformers, computed (isolated molecules, atoms numbered as in the SMILES, hydrogens last, from a machine-learned potential, ±0.4 kJ/mol)

**FC(F)(F)C=C=CCc1ccc(C(F)(F)F)cc1**

| conformer | shape | energy above the lowest (kJ/mol) |
| --- | --- | --- |
| 1 | F1-C2-C5-C6 120°; C6-C7-C8-C9 -1°; C7-C8-C9-C10 -76°; C11-C12-C13-F14 100° | 0.0 |
| 2 | F1-C2-C5-C6 118°; C6-C7-C8-C9 -114°; C7-C8-C9-C10 57°; C11-C12-C13-F14 50° | 1.1 |
| 3 | F1-C2-C5-C6 2°; C6-C7-C8-C9 113°; C7-C8-C9-C10 -56°; C11-C12-C13-F14 52° | 1.1 |
| 4 | F1-C2-C5-C6 -121°; C6-C7-C8-C9 120°; C7-C8-C9-C10 116°; C11-C12-C13-F14 160° | 3.5 |
| 5 | F1-C2-C5-C6 -60°; C6-C7-C8-C9 120°; C7-C8-C9-C10 98°; C11-C12-C13-F14 -84° | 9.3 |

**FC(F)(F)CC=C=COc1ccccc1**

| conformer | shape | energy above the lowest (kJ/mol) |
| --- | --- | --- |
| 1 | F1-C2-C5-C6 58°; C2-C5-C6-C7 117°; C7-C8-O9-C10 -1°; C8-O9-C10-C11 -80° | 0.0 |
| 2 | F1-C2-C5-C6 179°; C2-C5-C6-C7 123°; C7-C8-O9-C10 4°; C8-O9-C10-C11 -101° | 0.3 |
| 3 | F1-C2-C5-C6 58°; C2-C5-C6-C7 123°; C7-C8-O9-C10 1°; C8-O9-C10-C11 -103° | 0.3 |
| 4 | F1-C2-C5-C6 62°; C2-C5-C6-C7 -119°; C7-C8-O9-C10 -146°; C8-O9-C10-C11 27° | 2.1 |
| 5 | F1-C2-C5-C6 58°; C2-C5-C6-C7 121°; C7-C8-O9-C10 -145°; C8-O9-C10-C11 -156° | 3.1 |

**FC(F)(F)OCC=C=CC1CC1**

| conformer | shape | energy above the lowest (kJ/mol) |
| --- | --- | --- |
| 1 | F1-C2-O5-C6 177°; C2-O5-C6-C7 171°; O5-C6-C7-C8 118°; C8-C9-C10-C11 80° | 0.0 |
| 2 | F1-C2-O5-C6 -179°; C2-O5-C6-C7 -175°; O5-C6-C7-C8 -122°; C8-C9-C10-C11 -12° | 0.8 |
| 3 | F1-C2-O5-C6 -58°; C2-O5-C6-C7 -172°; O5-C6-C7-C8 -119°; C8-C9-C10-C11 81° | 1.0 |
| 4 | F1-C2-O5-C6 -177°; C2-O5-C6-C7 96°; O5-C6-C7-C8 -118°; C8-C9-C10-C11 81° | 3.3 |
| 5 | F1-C2-O5-C6 54°; C2-O5-C6-C7 -106°; O5-C6-C7-C8 10°; C8-C9-C10-C11 10° | 4.6 |

**FC(F)(F)OCC=C=CCc1ccccc1**

| conformer | shape | energy above the lowest (kJ/mol) |
| --- | --- | --- |
| 1 | F1-C2-O5-C6 -62°; C2-O5-C6-C7 175°; O5-C6-C7-C8 116°; C8-C9-C10-C11 113°; C9-C10-C11-C12 106° | 0.0 |
| 2 | F1-C2-O5-C6 179°; C2-O5-C6-C7 174°; O5-C6-C7-C8 122°; C8-C9-C10-C11 -116°; C9-C10-C11-C12 -105° | 0.9 |
| 3 | F1-C2-O5-C6 -179°; C2-O5-C6-C7 -177°; O5-C6-C7-C8 -119°; C8-C9-C10-C11 119°; C9-C10-C11-C12 100° | 1.0 |
| 4 | F1-C2-O5-C6 -178°; C2-O5-C6-C7 -172°; O5-C6-C7-C8 -121°; C8-C9-C10-C11 116°; C9-C10-C11-C12 -77° | 1.1 |
| 5 | F1-C2-O5-C6 -62°; C2-O5-C6-C7 -93°; O5-C6-C7-C8 123°; C8-C9-C10-C11 -117°; C9-C10-C11-C12 -105° | 3.3 |

**FC(F)(F)OCC=C=Cc1ccc(Cl)cc1**

| conformer | shape | energy above the lowest (kJ/mol) |
| --- | --- | --- |
| 1 | F1-C2-O5-C6 177°; C2-O5-C6-C7 168°; O5-C6-C7-C8 118°; C8-C9-C10-C11 2° | 0.0 |
| 2 | F1-C2-O5-C6 57°; C2-O5-C6-C7 -94°; O5-C6-C7-C8 129°; C8-C9-C10-C11 -176° | 0.4 |
| 3 | F1-C2-O5-C6 178°; C2-O5-C6-C7 172°; O5-C6-C7-C8 118°; C8-C9-C10-C11 1° | 0.9 |
| 4 | F1-C2-O5-C6 58°; C2-O5-C6-C7 -94°; O5-C6-C7-C8 121°; C8-C9-C10-C11 179° | 2.7 |

**FC(F)(F)c1ccc(CC=C=CC2CCC2)cc1**

| conformer | shape | energy above the lowest (kJ/mol) |
| --- | --- | --- |
| 1 | F1-C2-C5-C6 -143°; C7-C8-C9-C10 -94°; C8-C9-C10-C11 7°; C11-C12-C13-C14 123° | 0.0 |
| 2 | F1-C2-C5-C6 42°; C7-C8-C9-C10 82°; C8-C9-C10-C11 6°; C11-C12-C13-C14 123° | 0.0 |
| 3 | F1-C2-C5-C6 69°; C7-C8-C9-C10 -88°; C8-C9-C10-C11 6°; C11-C12-C13-C14 -135° | 0.2 |
| 4 | F1-C2-C5-C6 28°; C7-C8-C9-C10 97°; C8-C9-C10-C11 105°; C11-C12-C13-C14 -9° | 3.6 |
| 5 | F1-C2-C5-C6 -155°; C7-C8-C9-C10 79°; C8-C9-C10-C11 -118°; C11-C12-C13-C14 -56° | 9.4 |